Geometry and vibrations (computed, gas phase, Å, at the energy minimum)

**O=C(S)/C=C\[C@@H](O)c1ccco1, C8H8O3S**

20
C8H8O3S
O -1.8368 0.3040 -2.4368
C -1.0090 -0.4737 -2.8635
S -0.8844 -0.8749 -4.5907
C -0.0042 -1.1821 -2.0500
C 0.2895 -0.8627 -0.7821
C -0.3609 0.2464 0.0216
O -1.7109 -0.0333 0.3219
C 0.3364 0.4396 1.3237
C -0.0944 0.4804 2.6057
C 1.0749 0.7058 3.4063
C 2.1152 0.7825 2.5450
O 1.6848 0.6200 1.2608
H -1.9023 -0.0797 -4.9384
H 0.5272 -1.9882 -2.5387
H 1.0596 -1.4370 -0.2821
H -0.2885 1.1720 -0.5617
H -2.1821 0.0813 -0.5124
H -1.1128 0.3636 2.9265
H 1.1285 0.7971 4.4762
H 3.1703 0.9389 2.6686

Vibrational wavenumbers, cm⁻¹: 26, 47, 75, 103, 164, 200, 220, 276, 321, 381, 431, 448, 475, 533, 582, 609, 642, 682, 742, 760, 789, 833, 858, 882, 890, 898, 963, 992, 1019, 1026, 1080, 1096, 1122, 1175, 1234, 1240, 1246, 1283, 1332, 1408, 1430, 1448, 1556, 1657, 1664, 1716, 2713, 3000, 3170, 3189, 3263, 3284, 3294, 3748
Zero-point energy: 384 kJ/mol
Entropy at 298.15 K (vibrations below 60 cm^-1 counted as 60): 446.5 J/(mol K)
Rotational constants (GHz): 2.732, 0.341, 0.315

**C#C[C@@H](Br)CCC=O, C6H7BrO**

15
C6H7BrO
C 1.0317 1.2892 2.9497
C 0.4076 0.9864 1.9648
C -0.3014 0.5953 0.7622
Br -1.2730 2.1639 0.0696
C 0.6412 0.0424 -0.3010
C -0.0545 -0.4233 -1.5669
C -0.9434 -1.6193 -1.3752
O -1.0843 -2.2015 -0.3262
H 1.5686 1.5615 3.8242
H -1.0842 -0.1194 0.9962
H 1.1639 -0.7981 0.1593
H 1.3823 0.8041 -0.5395
H 0.6818 -0.6949 -2.3288
H -0.6560 0.3741 -2.0106
H -1.4801 -1.9605 -2.2777

Vibrational wavenumbers, cm⁻¹: 38, 99, 124, 142, 200, 212, 293, 373, 403, 496, 590, 656, 664, 682, 724, 878, 914, 971, 1021, 1076, 1123, 1176, 1236, 1273, 1329, 1391, 1400, 1423, 1452, 1474, 1779, 2177, 2938, 3036, 3054, 3076, 3108, 3138, 3462
Zero-point energy: 297 kJ/mol
Entropy at 298.15 K (vibrations below 60 cm^-1 counted as 60): 401.9 J/(mol K)
Rotational constants (GHz): 1.692, 0.973, 0.708

**O=C(O)COC(=O)NCCc1ccccc1, C11H13NO4**

29
C11H13NO4
O -1.1680 3.0673 3.7189
C -1.2428 2.2570 2.8369
O -0.3792 1.2377 2.6869
C -2.3648 2.2560 1.8237
O -2.1649 1.3857 0.7274
C -1.1855 1.8013 -0.1198
O -0.5687 2.8307 0.0302
N -1.0341 0.9209 -1.1337
C 0.1386 1.0098 -1.9820
C 1.4030 0.4740 -1.3040
C 1.2625 -0.9736 -0.9251
C 1.5600 -1.9815 -1.8436
C 1.3744 -3.3204 -1.5185
C 0.8835 -3.6716 -0.2650
C 0.5820 -2.6765 0.6578
C 0.7713 -1.3373 0.3298
H 0.2776 1.3463 3.3869
H -3.2635 1.9040 2.3241
H -2.5069 3.2833 1.4992
H -1.4616 0.0208 -0.9997
H -0.0686 0.4474 -2.8914
H 0.2737 2.0557 -2.2475
H 2.2421 0.6040 -1.9894
H 1.6010 1.0811 -0.4201
H 1.9471 -1.7144 -2.8193
H 1.6162 -4.0882 -2.2399
H 0.7403 -4.7120 -0.0100
H 0.2020 -2.9405 1.6348
H 0.5333 -0.5667 1.0525

Vibrational wavenumbers, cm⁻¹: 31, 36, 40, 46, 62, 103, 109, 120, 228, 268, 286, 343, 358, 385, 414, 456, 498, 500, 521, 566, 586, 628, 630, 672, 711, 718, 766, 781, 790, 862, 866, 874, 931, 938, 982, 993, 1008, 1019, 1045, 1050, 1058, 1095, 1113, 1173, 1178, 1200, 1204, 1217, 1234, 1262, 1302, 1311, 1332, 1363, 1373, 1384, 1403, 1409, 1467, 1484, 1487, 1494, 1534, 1558, 1631, 1654, 1798, 1830, 3049, 3070, 3096, 3102, 3132, 3155, 3166, 3174, 3186, 3195, 3207, 3635, 3764
Zero-point energy: 614 kJ/mol
Entropy at 298.15 K (vibrations below 60 cm^-1 counted as 60): 519.7 J/(mol K)
Rotational constants (GHz): 0.966, 0.301, 0.257